## Calculated binding of pairs of molecules (gas phase, best geometry found, against the relaxed molecules far apart, from a machine-learned potential, ±0.4 kJ/mol)

| pair | interaction energy (kJ/mol) | closest contact |
| --- | --- | --- |
| O=S(=O)(O)CF with C | -11.4 | H···H 2.16 Å |
| Cln1cccc1 with CCl | -12.0 | C···H 2.66 Å |